Electron affinities of radicals, computed (isolated molecules, 298.15 K, ±0.5 kcal/mol)

| radical | anion | electron affinity (kcal/mol) |
| --- | --- | --- |
| CC(=O)[CH]SCS | CC(=O)[CH-]SCS | 47.8 |
| CC(=O)[CH]SCOC(C)=O | CC(=O)[CH-]SCOC(C)=O | 50.9 |
| [CH2]C(=O)CSCOC(C)=O | [CH2-]C(=O)CSCOC(C)=O | 52.8 |
| [CH2]C(=O)OCSCC(C)=O | [CH2-]C(=O)OCSCC(C)=O | 55.1 |
| CC(=O)[CH]SCS(C)(=O)=O | CC(=O)[CH-]SCS(C)(=O)=O | 59.4 |
| CC(=O)CS[CH]S(C)(=O)=O | CC(=O)CS[CH-]S(C)(=O)=O | 60.5 |
| [CH2]S(=O)(=O)CSCC(C)=O | [CH2-]S(=O)(=O)CSCC(C)=O | 61.7 |
| CC(=O)CSC[S] | CC(=O)CSC[S-] | 63.0 |
| [CH2]C(=O)CSCS(C)(=O)=O | [CH2-]C(=O)CSCS(C)(=O)=O | 64.8 |